Computed effects of one substituent (isolated molecules, 298.15 K, ±0.6 kcal/mol)

**Bond dissociation enthalpy**

substituent,molecule,product,bond dissociation enthalpy (kcal/mol)
silyl,CC(C[SiH3])OC(=O)CC=O,C[CH]C[SiH3] + [O]C(=O)CC=O,90.8
phenoxy,CC(COc1ccccc1)OC(=O)CC=O,C[CH]COc1ccccc1 + [O]C(=O)CC=O,92.5
H,CC(C)OC(=O)CC=O,C[CH]C + [O]C(=O)CC=O,92.7
dimethylamino,CC(CN(C)C)OC(=O)CC=O,C[CH]CN(C)C + [O]C(=O)CC=O,92.9
cyclobutyl,CC(CC1CCC1)OC(=O)CC=O,C[CH]CC1CCC1 + [O]C(=O)CC=O,93.0
chloromethyl,CC(CCCl)OC(=O)CC=O,C[CH]CCCl + [O]C(=O)CC=O,93.1
ethynyl,C#CCC(C)OC(=O)CC=O,C#CC[CH]C + [O]C(=O)CC=O,93.2
allyl,C=CCCC(C)OC(=O)CC=O,C=CCC[CH]C + [O]C(=O)CC=O,93.9

substituent,molecule,product,bond dissociation enthalpy (kcal/mol)
4-(trifluoromethyl)phenyl,O=CN(CS)Cc1ccc(C(F)(F)F)cc1,O=C[N]CS + [CH2]c1ccc(C(F)(F)F)cc1,81.3
dihydroxyboryl,O=CN(CS)CB(O)O,O=C[N]CS + [CH2]B(O)O,90.4
chloromethyl,O=CN(CS)CCCl,O=C[N]CS + [CH2]CCl,92.8
H,CN(C=O)CS,[CH3] + O=C[N]CS,92.8
bromo,O=CN(CS)CBr,O=C[N]CS + [CH2]Br,93.2
trifluoromethyl,O=CN(CS)CC(F)(F)F,O=C[N]CS + [CH2]C(F)(F)F,93.4
2-hydroxyethyl,O=CN(CS)CCCO,O=C[N]CS + [CH2]CCO,96.3

**Deprotonation enthalpy**

substituent,molecule,product,deprotonation enthalpy (kcal/mol)
cyano,COC(=O)C(C#N)NC(=O)c1ccccc1,COC(=O)[C-](C#N)NC(=O)c1ccccc1,331.9
carboxy,COC(=O)C(NC(=O)c1ccccc1)C(=O)O,COC(=O)[C-](NC(=O)c1ccccc1)C(=O)O,332.6
formyl,COC(=O)C(C=O)NC(=O)c1ccccc1,COC(=O)[C-](C=O)NC(=O)c1ccccc1,332.8
nitro,COC(=O)C(NC(=O)c1ccccc1)[N+](=O)[O-],COC(=O)[C-](NC(=O)c1ccccc1)[N+](=O)[O-],335.8
acetyl,COC(=O)C(NC(=O)c1ccccc1)C(C)=O,COC(=O)[C-](NC(=O)c1ccccc1)C(C)=O,337.1
methylsulfonyl,COC(=O)C(NC(=O)c1ccccc1)S(C)(=O)=O,COC(=O)[C-](NC(=O)c1ccccc1)S(C)(=O)=O,339.5
carbamoyl,COC(=O)C(NC(=O)c1ccccc1)C(N)=O,COC(=O)[C-](NC(=O)c1ccccc1)C(N)=O,340.7
methoxycarbonyl,COC(=O)C(NC(=O)c1ccccc1)C(=O)OC,COC(=O)[C-](NC(=O)c1ccccc1)C(=O)OC,341.4
ethynyl,C#CC(NC(=O)c1ccccc1)C(=O)OC,C#C[C-](NC(=O)c1ccccc1)C(=O)OC,342.4
trifluoromethyl,COC(=O)C(NC(=O)c1ccccc1)C(F)(F)F,COC(=O)[C-](NC(=O)c1ccccc1)C(F)(F)F,344.8
hydroxymethyl,COC(=O)C(CO)NC(=O)c1ccccc1,COC(=O)[C-](CO)NC(=O)c1ccccc1,351.2
mercapto,COC(=O)C(S)NC(=O)c1ccccc1,COC(=O)[C-](S)NC(=O)c1ccccc1,352.4
H,COC(=O)CNC(=O)c1ccccc1,COC(=O)[CH-]NC(=O)c1ccccc1,356.5
acetamido,COC(=O)C(NC(C)=O)NC(=O)c1ccccc1,COC(=O)[C-](NC(C)=O)NC(=O)c1ccccc1,356.5
bromo,COC(=O)C(Br)NC(=O)c1ccccc1,COC(=O)[C-](Br)NC(=O)c1ccccc1,357.6
aminomethyl,COC(=O)C(CN)NC(=O)c1ccccc1,COC(=O)[C-](CN)NC(=O)c1ccccc1,357.6
hydroxy,COC(=O)C(O)NC(=O)c1ccccc1,COC(=O)[C-](O)NC(=O)c1ccccc1,359.3
cyclopropyl,COC(=O)C(NC(=O)c1ccccc1)C1CC1,COC(=O)[C-](NC(=O)c1ccccc1)C1CC1,359.8
amino,COC(=O)C(N)NC(=O)c1ccccc1,COC(=O)[C-](N)NC(=O)c1ccccc1,361.8
dimethylamino,COC(=O)C(NC(=O)c1ccccc1)N(C)C,COC(=O)[C-](NC(=O)c1ccccc1)N(C)C,362.6